Computed enthalpies of isomers (gas phase, 298.15 K, ±1.2 kJ/mol)

C14H13NO:

isomer: relative enthalpy (kJ/mol)
- C(=C\Oc1ccccc1)/Cc1ccncc1: 4.0
- C(=C/Oc1ccccc1)/Cc1ccncc1: 0.0

C17H26S2:

- C(#C[C@H]1CCC[C@H]2SCCC[C@@H]12)[C@@H]1CCCSCC1: 15.4
- C(#C[C@H]1CCC[C@@H]2SCCC[C@H]12)[C@H]1CCCSCC1: 7.4
- C(#C[C@H]1CCC[C@H]2SCCC[C@H]12)[C@@H]1CCCSCC1: 4.3
- C(#C[C@H]1CCC[C@H]2SCCC[C@H]12)[C@H]1CCCSCC1: 0.0